# Calculated bonds broken and formed (gas phase, 298.15 K, bond dissociation enthalpies in kJ/mol, machine-learned potential, ±2 kJ/mol)

CC(=O)NCN(C=O)CCN + F → NCCF + CC(=O)NCNC=O
Broken: C-N in CC(=O)NCN(C=O)CCN 411, F-H in F 570
Formed: C-F in NCCF 477, N-H in CC(=O)NCNC=O 469
ΔH = 981 - 946 = 35 kJ/mol

CC(=O)NCN(C=O)Cc1ccccc1 + CCl → C + CC(=O)NCN(C=O)Cc1ccc(Cl)cc1
Broken: H-C in CC(=O)NCN(C=O)Cc1ccccc1 472, C-Cl in CCl 350
Formed: H-C in C 438, C-Cl in CC(=O)NCN(C=O)Cc1ccc(Cl)cc1 406
ΔH = 822 - 844 = -22 kJ/mol